Reaction thermochemistry (calculated, isolated molecules, 298.15 K, ±3 kJ/mol)

{"reaction": "Fc1ccc(CCCCl)cc1 + C = CCCl + CCc1ccc(F)cc1", "type": "exchange of groups with methane", "delta_h_kj_per_mol": 16, "delta_g_kj_per_mol": 4}
{"reaction": "COC(=O)C1CCC(Cc2cnsc2Cl)C1 + ClCl = COC(=O)C1CCC(Cc2c(Cl)nsc2Cl)C1 + Cl", "type": "chlorination of the aromatic ring", "delta_h_kj_per_mol": -126, "delta_g_kj_per_mol": -120}